Computed conformers of NC(=O)c1ccccc1Cl (isolated molecules, atoms numbered as in the SMILES, hydrogens last, machine-learned potential, ±0.1 kcal/mol):

conformer	shape	energy above the lowest (kcal/mol)
1	H11-N1-C2-O3 -170°; N1-C2-C4-C5 153°	0.00
2	H11-N1-C2-O3 163°; N1-C2-C4-C5 -51°	1.78

16
NC(=O)c1ccccc1Cl conformer 1, 0.00 kcal/mol
N -2.51 1.07 -0.68
C -1.23 1.45 -0.47
O -0.86 2.60 -0.64
C -0.22 0.40 -0.09
C 1.10 0.70 -0.46
C 2.14 -0.17 -0.19
C 1.90 -1.36 0.49
C 0.61 -1.67 0.88
C -0.44 -0.80 0.60
Cl -2.00 -1.30 1.18
H -2.85 0.17 -0.41
H -3.17 1.80 -0.88
H 1.26 1.64 -0.96
H 3.15 0.09 -0.50
H 2.71 -2.04 0.71
H 0.40 -2.58 1.42

16
NC(=O)c1ccccc1Cl conformer 2, 1.78 kcal/mol
N -0.21 -0.87 -2.58
C -1.01 -0.80 -1.48
O -2.14 -1.24 -1.47
C -0.35 -0.21 -0.27
C 0.88 -0.71 0.15
C 1.49 -0.23 1.30
C 0.87 0.78 2.04
C -0.35 1.30 1.62
C -0.96 0.80 0.48
Cl -2.45 1.51 -0.02
H 0.61 -0.28 -2.64
H -0.63 -1.17 -3.44
H 1.34 -1.50 -0.42
H 2.43 -0.64 1.62
H 1.33 1.16 2.94
H -0.84 2.09 2.18